## Tautomeric equilibria (calculated, gas phase, 298.15 K, machine-learned potential, ±0.7 kcal/mol)

tautomer A	tautomer B	ΔH (A to B) (kcal/mol)	ΔG (A to B) (kcal/mol)
CSc1ccc2[nH]c(N(C)C)nc2c1	CSc1ccc2nc(N(C)C)[nH]c2c1	-0.2	-0.3
CSc1ccc2[nH]c(NC(C)=O)nc2c1	CSc1ccc2nc(NC(C)=O)[nH]c2c1	-0.2	-0.3
CSc1ccc2nc(N=C(C)O)[nH]c2c1	CSc1ccc2nc(NC(C)=O)[nH]c2c1	-4.2	-5.1
C=C(O)Nc1nc2ccc(SC)cc2[nH]1	CSc1ccc2nc(NC(C)=O)[nH]c2c1	-25.4	-25.7
C=C(O)Nc1nc2cc(SC)ccc2[nH]1	CSc1ccc2nc(NC(C)=O)[nH]c2c1	-25.7	-25.8